Enthalpies of isomers (computed, gas phase, 298.15 K)

**C12H14N2O3 (±0.3 kcal/mol)**

isomer: relative enthalpy (kcal/mol)
CC(=O)N(C(C)=O)c1cccc(/C=N/O)c1C: 0.0
CC(=O)N(C(C)=O)c1cccc(/C=N\O)c1C: 1.5

**C5H10N2S3 (±0.2 kcal/mol)**

NC[C@@]12NCS[C@@H]1SCS2: 0.0
NC[C@@]12NCS[C@H]1SCS2: 12.6

**C9H8N4O5S (±0.8 kcal/mol)**

CS(=O)(=O)c1cc(O)ccc1C(=O)Nc1nnno1: 0.0
N#C[C@@]1(C=O)COCO[C@H]1COC(=O)c1nnsn1: 5.0

**C5H5BrF2O2 (±0.5 kcal/mol)**

O=C1OC[C@@H](Br)[C@@H]1C(F)F: 0.0
O=C(Br)CCC(=O)C(F)F: 7.1
O=C(CBr)C(=O)CC(F)F: 14.5
O=C(/C=C/[C@@H](O)Br)C(F)F: 26.3

**C15H23NO (±0.7 kcal/mol)**

CC(C)c1cccc(C(=O)NCC(C)(C)C)c1: 0.0
CC(C)[C@H]1[C@@H](Oc2ccccn2)CCC[C@@H]1C: 15.3
C[C@@H](c1ccccn1)[C@@H]1CCC[C@H](CCO)C1: 18.1
CC(C)(C)N1CCO[C@@H](Cc2ccccc2)C1: 31.6
C=C[C@@H](O)c1cc(C(C)C)ncc1C(C)(C)C: 36.3
CC(C)(C)Cc1ccc(OC[C@@H]2CCN2)cc1: 47.8

**C11H12N2O2 (±0.7 kcal/mol)**

CC(=O)N[C@@H](O)Cc1ccc(C#N)cc1: 0.0
N#C[C@@](N)(CC(=O)O)Cc1ccccc1: 1.2
Cc1ccc(C[C@@](N)(C#N)C(=O)O)cc1: 4.9